Calculated reaction thermochemistry (gas phase, 298.15 K, ±3 kJ/mol):

reaction	reaction enthalpy (kJ/mol)
CSc1ccc(C(C)C)cn1 + nitric acid (O[N+](=O)[O-]) → CSc1cc([N+](=O)[O-])c(C(C)C)cn1 + water (O)	-106
CSc1ccc(C(C)C)cn1 + chlorine (ClCl) → CSc1cc(Cl)c(C(C)C)cn1 + hydrogen chloride (Cl)	-121